# Tautomeric equilibria (computed, gas phase, 298.15 K, machine-learned potential, ±0.5 kcal/mol)

tautomer A	tautomer B	ΔH (A to B) (kcal/mol)	ΔG (A to B) (kcal/mol)	B at equilibrium (%)
CC(O)=CN(C)C(=O)CCO	CC(=O)CN(C)C(=O)CCO	-7.0	-7.8	>99
CC(O)=CN(C)C(O)=CCO	CC(=O)CN(C)C(=O)CCO	-31.4	-31.7	>99
CC(=O)CN(C)C(O)=CCO	CC(=O)CN(C)C(=O)CCO	-24.4	-24.8	>99
C=C(O)CN(C)C(=O)CCO	CC(=O)CN(C)C(=O)CCO	-9.2	-10.2	>99
CS(=O)(=O)CNC(O)=CO	CS(=O)(=O)CNC(=O)CO	-24.0	-25.3	>99
CS(=O)(=O)CNC(O)C=O	CS(=O)(=O)CNC(=O)CO	-17.6	-18.6	>99
CS(=O)(=O)CN=C(O)CO	CS(=O)(=O)CNC(=O)CO	-10.5	-11.6	>99